# Calculated isomers of C12H23BO2S2 (gas phase, 298.15 K, ±0.012 eV)

isomer,ΔH relative to the lowest isomer listed (eV)
CC1(C)SCC[C@@H]2C[C@@H](B(O)O)CC[C@@H]2[C@@H]1S,0.000
CC1(C)SCC[C@@H]2C[C@@H](B(O)O)CC[C@H]2[C@@H]1S,0.079
CC1(C)SCC[C@@H]2C[C@@H](B(O)O)CC[C@H]2[C@H]1S,0.122
CC1(C)SCC[C@@H]2C[C@H](B(O)O)CC[C@@H]2[C@H]1S,0.086